Proton affinities, calculated (gas phase, 298.15 K, ±0.6 kcal/mol):

N#CCC(=O)C=C(O)c1ccc([N+](=O)[O-])cc1:

ion formed	atom	proton affinity (kcal/mol)
N#CCC(=[OH+])C=C(O)c1ccc([N+](=O)[O-])cc1	O	194.6
[NH+]#CCC(=O)C=C(O)c1ccc([N+](=O)[O-])cc1	N	187.8

N#CCC(O)=CC(=O)CF:

ion formed	atom	proton affinity (kcal/mol)
N#CCC(O)=CC(=[OH+])CF	O	191.7
[NH+]#CCC(O)=CC(=O)CF	N	185.7